Enthalpies of homolysis (calculated, gas phase, 298.15 K, from a machine-learned potential, ±3 kJ/mol)

CC(=O)Oc1cccc(NC(=O)CC(F)(F)F)c1:

| bond | radicals formed | enthalpy of homolysis (kJ/mol) |
| --- | --- | --- |
| C-F | CC(=O)Oc1cccc(NC(=O)C[C](F)F)c1 + [F] | 529 |
| C-H | CC(=O)Oc1[c]ccc(NC(=O)CC(F)(F)F)c1 + [H] | 478 |
| C-H | CC(=O)Oc1cc[c]c(NC(=O)CC(F)(F)F)c1 + [H] | 477 |
| C-H | CC(=O)Oc1[c]c(NC(=O)CC(F)(F)F)ccc1 + [H] | 475 |
| C-H | CC(=O)Oc1c[c]cc(NC(=O)CC(F)(F)F)c1 + [H] | 474 |
| C-N | CC(=O)Oc1c[c]ccc1 + [NH]C(=O)CC(F)(F)F | 467 |
| C-O | CC([O])=O + O=C(CC(F)(F)F)Nc1c[c]ccc1 | 418 |
| C-H | CC(=O)Oc1cccc(NC(=O)[CH]C(F)(F)F)c1 + [H] | 418 |
| C-H | [CH2]C(=O)Oc1cccc(NC(=O)CC(F)(F)F)c1 + [H] | 412 |
| N-H | CC(=O)Oc1cccc([N]C(=O)CC(F)(F)F)c1 + [H] | 407 |
| C-C | [CH2]C(=O)Nc1cccc(OC(C)=O)c1 + F[C](F)F | 394 |
| C-C | [CH3] + O=[C]Oc1cccc(NC(=O)CC(F)(F)F)c1 | 390 |
| C-C | CC(=O)Oc1cccc(N[C]=O)c1 + [CH2]C(F)(F)F | 366 |
| C-N | CC(=O)Oc1cccc([NH])c1 + O=[C]CC(F)(F)F | 355 |
| C-O | C[C]=O + [O]c1cccc(NC(=O)CC(F)(F)F)c1 | 321 |

CC(=O)Oc1cccc(NC(=O)CCN)c1:

| bond | radicals formed | enthalpy of homolysis (kJ/mol) |
| --- | --- | --- |
| C-H | CC(=O)Oc1[c]c(NC(=O)CCN)ccc1 + [H] | 481 |
| C-H | CC(=O)Oc1[c]ccc(NC(=O)CCN)c1 + [H] | 480 |
| C-H | CC(=O)Oc1cc[c]c(NC(=O)CCN)c1 + [H] | 476 |
| C-H | CC(=O)Oc1c[c]cc(NC(=O)CCN)c1 + [H] | 472 |
| C-N | CC(=O)Oc1c[c]ccc1 + [NH]C(=O)CCN | 470 |
| N-H | CC(=O)Oc1cccc(NC(=O)CC[NH])c1 + [H] | 421 |
| C-O | CC([O])=O + NCCC(=O)Nc1c[c]ccc1 | 418 |
| C-H | [CH2]C(=O)Oc1cccc(NC(=O)CCN)c1 + [H] | 414 |
| N-H | CC(=O)Oc1cccc([N]C(=O)CCN)c1 + [H] | 413 |
| C-H | CC(=O)Oc1cccc(NC(=O)[CH]CN)c1 + [H] | 400 |
| C-C | [CH3] + NCCC(=O)Nc1cccc(O[C]=O)c1 | 395 |
| C-H | CC(=O)Oc1cccc(NC(=O)C[CH]N)c1 + [H] | 389 |
| C-C | CC(=O)Oc1cccc(N[C]=O)c1 + [CH2]CN | 382 |
| C-N | [CH2]CC(=O)Nc1cccc(OC(C)=O)c1 + [NH2] | 371 |
| C-N | CC(=O)Oc1cccc([NH])c1 + NCC[C]=O | 360 |
| C-C | [CH2]C(=O)Nc1cccc(OC(C)=O)c1 + [CH2]N | 343 |
| C-O | C[C]=O + NCCC(=O)Nc1cccc([O])c1 | 316 |

CC(=O)Oc1cccc(NC(=O)CF)c1:

| bond | radicals formed | enthalpy of homolysis (kJ/mol) |
| --- | --- | --- |
| C-N | CC(=O)Oc1c[c]ccc1 + [NH]C(=O)CF | 480 |
| C-H | CC(=O)Oc1[c]ccc(NC(=O)CF)c1 + [H] | 478 |
| C-H | CC(=O)Oc1cc[c]c(NC(=O)CF)c1 + [H] | 477 |
| C-H | CC(=O)Oc1[c]c(NC(=O)CF)ccc1 + [H] | 476 |
| C-H | CC(=O)Oc1c[c]cc(NC(=O)CF)c1 + [H] | 474 |
| C-F | [CH2]C(=O)Nc1cccc(OC(C)=O)c1 + [F] | 453 |
| N-H | CC(=O)Oc1cccc([N]C(=O)CF)c1 + [H] | 419 |
| C-O | CC([O])=O + O=C(CF)Nc1c[c]ccc1 | 418 |
| C-H | [CH2]C(=O)Oc1cccc(NC(=O)CF)c1 + [H] | 412 |
| C-H | CC(=O)Oc1cccc(NC(=O)[CH]F)c1 + [H] | 399 |
| C-C | [CH3] + O=[C]Oc1cccc(NC(=O)CF)c1 | 390 |
| C-C | CC(=O)Oc1cccc(N[C]=O)c1 + [CH2]F | 373 |
| C-N | CC(=O)Oc1cccc([NH])c1 + O=[C]CF | 365 |
| C-O | C[C]=O + [O]c1cccc(NC(=O)CF)c1 | 320 |

CC(=O)Oc1cccc(NC(=O)CN)c1:

| bond | radicals formed | enthalpy of homolysis (kJ/mol) |
| --- | --- | --- |
| C-H | CC(=O)Oc1[c]ccc(NC(=O)CN)c1 + [H] | 478 |
| C-H | CC(=O)Oc1cc[c]c(NC(=O)CN)c1 + [H] | 477 |
| C-H | CC(=O)Oc1[c]c(NC(=O)CN)ccc1 + [H] | 476 |
| C-H | CC(=O)Oc1c[c]cc(NC(=O)CN)c1 + [H] | 473 |
| C-N | CC(=O)Oc1c[c]ccc1 + [NH]C(=O)CN | 472 |
| N-H | CC(=O)Oc1cccc(NC(=O)C[NH])c1 + [H] | 419 |
| C-O | CC([O])=O + NCC(=O)Nc1c[c]ccc1 | 418 |
| N-H | CC(=O)Oc1cccc([N]C(=O)CN)c1 + [H] | 413 |
| C-H | [CH2]C(=O)Oc1cccc(NC(=O)CN)c1 + [H] | 412 |
| C-C | [CH3] + NCC(=O)Nc1cccc(O[C]=O)c1 | 389 |
| C-N | CC(=O)Oc1cccc([NH])c1 + NC[C]=O | 358 |
| C-N | [CH2]C(=O)Nc1cccc(OC(C)=O)c1 + [NH2] | 354 |
| C-C | CC(=O)Oc1cccc(N[C]=O)c1 + [CH2]N | 348 |
| C-H | CC(=O)Oc1cccc(NC(=O)[CH]N)c1 + [H] | 347 |
| C-O | C[C]=O + NCC(=O)Nc1cccc([O])c1 | 318 |

CC(=O)Oc1cccc(NC(=O)CO)c1:

| bond | radicals formed | enthalpy of homolysis (kJ/mol) |
| --- | --- | --- |
| C-H | CC(=O)Oc1[c]ccc(NC(=O)CO)c1 + [H] | 478 |
| C-H | CC(=O)Oc1cc[c]c(NC(=O)CO)c1 + [H] | 477 |
| C-H | CC(=O)Oc1[c]c(NC(=O)CO)ccc1 + [H] | 476 |
| C-H | CC(=O)Oc1c[c]cc(NC(=O)CO)c1 + [H] | 474 |
| C-N | CC(=O)Oc1c[c]ccc1 + [NH]C(=O)CO | 465 |
| O-H | CC(=O)Oc1cccc(NC(=O)C[O])c1 + [H] | 439 |
| C-O | CC([O])=O + O=C(CO)Nc1c[c]ccc1 | 418 |
| C-H | [CH2]C(=O)Oc1cccc(NC(=O)CO)c1 + [H] | 413 |
| N-H | CC(=O)Oc1cccc([N]C(=O)CO)c1 + [H] | 403 |
| C-C | [CH3] + O=[C]Oc1cccc(NC(=O)CO)c1 | 388 |
| C-O | [CH2]C(=O)Nc1cccc(OC(C)=O)c1 + [OH] | 382 |
| C-N | CC(=O)Oc1cccc([NH])c1 + O=[C]CO | 359 |
| C-C | CC(=O)Oc1cccc(N[C]=O)c1 + [CH2]O | 358 |
| C-H | CC(=O)Oc1cccc(NC(=O)[CH]O)c1 + [H] | 352 |
| C-O | C[C]=O + [O]c1cccc(NC(=O)CO)c1 | 318 |

CC(=O)Oc1cccc(NC(=O)CS)c1:

| bond | radicals formed | enthalpy of homolysis (kJ/mol) |
| --- | --- | --- |
| C-H | CC(=O)Oc1[c]ccc(NC(=O)CS)c1 + [H] | 478 |
| C-H | CC(=O)Oc1cc[c]c(NC(=O)CS)c1 + [H] | 477 |
| C-H | CC(=O)Oc1[c]c(NC(=O)CS)ccc1 + [H] | 476 |
| C-H | CC(=O)Oc1c[c]cc(NC(=O)CS)c1 + [H] | 473 |
| C-N | CC(=O)Oc1c[c]ccc1 + [NH]C(=O)CS | 470 |
| C-O | CC([O])=O + O=C(CS)Nc1c[c]ccc1 | 418 |
| C-H | [CH2]C(=O)Oc1cccc(NC(=O)CS)c1 + [H] | 412 |
| N-H | CC(=O)Oc1cccc([N]C(=O)CS)c1 + [H] | 409 |
| C-C | [CH3] + O=[C]Oc1cccc(NC(=O)CS)c1 | 389 |
| C-H | CC(=O)Oc1cccc(NC(=O)[CH]S)c1 + [H] | 379 |
| S-H | CC(=O)Oc1cccc(NC(=O)C[S])c1 + [H] | 364 |
| C-N | CC(=O)Oc1cccc([NH])c1 + O=[C]CS | 357 |
| C-C | CC(=O)Oc1cccc(N[C]=O)c1 + [CH2]S | 343 |
| C-O | C[C]=O + [O]c1cccc(NC(=O)CS)c1 | 319 |
| C-S | [CH2]C(=O)Nc1cccc(OC(C)=O)c1 + [SH] | 299 |

CC(=O)c1cccc(NC(=O)CC(=O)O)c1:

| bond | radicals formed | enthalpy of homolysis (kJ/mol) |
| --- | --- | --- |
| C-H | CC(=O)c1cc[c]c(NC(=O)CC(=O)O)c1 + [H] | 475 |
| C-N | CC(=O)c1c[c]ccc1 + [NH]C(=O)CC(=O)O | 475 |
| C-H | CC(=O)c1c[c]cc(NC(=O)CC(=O)O)c1 + [H] | 472 |
| C-H | CC(=O)c1[c]ccc(NC(=O)CC(=O)O)c1 + [H] | 472 |
| O-H | CC(=O)c1cccc(NC(=O)CC([O])=O)c1 + [H] | 470 |
| C-H | CC(=O)c1[c]c(NC(=O)CC(=O)O)ccc1 + [H] | 469 |
| C-O | CC(=O)c1cccc(NC(=O)C[C]=O)c1 + [OH] | 463 |
| N-H | CC(=O)c1cccc([N]C(=O)CC(=O)O)c1 + [H] | 419 |
| C-C | C[C]=O + O=C(O)CC(=O)Nc1c[c]ccc1 | 411 |
| C-H | [CH2]C(=O)c1cccc(NC(=O)CC(=O)O)c1 + [H] | 404 |
| C-H | CC(=O)c1cccc(NC(=O)[CH]C(=O)O)c1 + [H] | 386 |
| C-C | [CH2]C(=O)Nc1cccc(C(C)=O)c1 + O=[C]O | 373 |
| C-N | CC(=O)c1cccc([NH])c1 + O=[C]CC(=O)O | 368 |
| C-C | [CH3] + O=[C]c1cccc(NC(=O)CC(=O)O)c1 | 357 |
| C-C | CC(=O)c1cccc(N[C]=O)c1 + [CH2]C(=O)O | 353 |

CC(=O)c1cccc(NC(=O)CC(C)(C)C)c1:

| bond | radicals formed | enthalpy of homolysis (kJ/mol) |
| --- | --- | --- |
| C-H | CC(=O)c1cc[c]c(NC(=O)CC(C)(C)C)c1 + [H] | 474 |
| C-H | CC(=O)c1c[c]cc(NC(=O)CC(C)(C)C)c1 + [H] | 472 |
| C-H | CC(=O)c1[c]ccc(NC(=O)CC(C)(C)C)c1 + [H] | 471 |
| C-H | CC(=O)c1[c]c(NC(=O)CC(C)(C)C)ccc1 + [H] | 469 |
| C-N | CC(=O)c1c[c]ccc1 + CC(C)(C)CC([NH])=O | 464 |
| C-H | [CH2]C(C)(C)CC(=O)Nc1cccc(C(C)=O)c1 + [H] | 429 |
| C-C | C[C]=O + CC(C)(C)CC(=O)Nc1c[c]ccc1 | 412 |
| N-H | CC(=O)c1cccc([N]C(=O)CC(C)(C)C)c1 + [H] | 407 |
| C-H | [CH2]C(=O)c1cccc(NC(=O)CC(C)(C)C)c1 + [H] | 404 |
| C-H | CC(=O)c1cccc(NC(=O)[CH]C(C)(C)C)c1 + [H] | 395 |
| C-C | CC(=O)c1cccc(N[C]=O)c1 + [CH2]C(C)(C)C | 369 |
| C-C | C[C](C)CC(=O)Nc1cccc(C(C)=O)c1 + [CH3] | 363 |
| C-C | [CH3] + CC(C)(C)CC(=O)Nc1cccc([C]=O)c1 | 357 |
| C-N | CC(=O)c1cccc([NH])c1 + CC(C)(C)C[C]=O | 350 |
| C-C | [CH2]C(=O)Nc1cccc(C(C)=O)c1 + C[C](C)C | 347 |